Computed conformers (gas phase, atoms numbered as in the SMILES, hydrogens last, ±0.004 eV)

**C#C[C@@H]1[C@@H]2CCCC[C@@H]2[C@H]1/N=N/[C@H]1CCCC[C@@H]1C(C)(C)C**

| conformer | shape | energy above the lowest (eV) |
| --- | --- | --- |
| 1 | C9-C10-N11-N12 -118°; N11-N12-C13-C14 109°; C17-C18-C19-C20 158° | 0.000 |
| 2 | C9-C10-N11-N12 116°; N11-N12-C13-C14 105°; C17-C18-C19-C20 158° | 0.008 |
| 3 | C9-C10-N11-N12 -10°; N11-N12-C13-C14 106°; C17-C18-C19-C20 41° | 0.030 |

**C#C[C@@H]1[C@@H]2CCCC[C@H]2[C@@H]1/N=N/[C@H]1CCCC[C@@H]1C(C)(C)C**

| conformer | shape | energy above the lowest (eV) |
| --- | --- | --- |
| 1 | C9-C10-N11-N12 11°; N11-N12-C13-C14 104°; C17-C18-C19-C20 -80°; C3 on C4 equatorial; C10 on C9 equatorial; N12 on C13 equatorial; C19 on C18 equatorial | 0.000 |
| 2 | C9-C10-N11-N12 6°; N11-N12-C13-C14 102°; C17-C18-C19-C20 42°; C3 on C4 equatorial; C10 on C9 equatorial; N12 on C13 equatorial; C19 on C18 equatorial | 0.002 |
| 3 | C9-C10-N11-N12 144°; N11-N12-C13-C14 108°; C17-C18-C19-C20 159°; C3 on C4 equatorial; C10 on C9 equatorial; N12 on C13 equatorial; C19 on C18 equatorial | 0.033 |
| 4 | C9-C10-N11-N12 136°; N11-N12-C13-C14 107°; C17-C18-C19-C20 -175° | 0.193 |
| 5 | C9-C10-N11-N12 134°; N11-N12-C13-C14 118°; C17-C18-C19-C20 167° | 0.195 |